Calculated vibrations (gas phase, harmonic)

Nc1c[nH]c(F)c1/C=N/O, C5H6FN3O:

Harmonic vibrations (cm^-1): 105, 133, 140, 197, 261, 286, 308, 344, 364, 380, 420, 427, 560, 585, 606, 659, 679, 730, 777, 836, 968, 971, 1072, 1086, 1146, 1262, 1283, 1305, 1342, 1449, 1476, 1565, 1598, 1643, 1657, 1704, 3129, 3284, 3542, 3655, 3702, 3849
Zero-point energy: 73.6 kcal/mol
Entropy at 298.15 K (vibrations below 60 cm^-1 counted as 60): 396.9 J/(mol K)
Rotational constants (GHz): 2.033, 1.013, 0.677

Nc1c[nH]cc1/C=N/O, C5H7N3O:

Harmonic vibrations (cm^-1): 110, 152, 154, 276, 314, 337, 364, 387, 410, 452, 476, 618, 645, 676, 710, 756, 774, 827, 902, 966, 983, 1079, 1107, 1156, 1263, 1271, 1291, 1341, 1447, 1454, 1502, 1574, 1627, 1658, 1688, 3117, 3266, 3272, 3537, 3649, 3701, 3849
Zero-point energy: 78.8 kcal/mol
Entropy at 298.15 K (vibrations below 60 cm^-1 counted as 60): 374.1 J/(mol K)
Rotational constants (GHz): 3.603, 1.083, 0.833

Nc1c[nH]cc1CC[C@@H]1[C@@H](N)[C@@H]2CCNCCC[C@H]2[C@]1(F)C(F)F, C17H27F3N4:

Harmonic vibrations (cm^-1): 8, 14, 25, 49, 63, 84, 94, 104, 127, 145, 150, 194, 211, 219, 232, 245, 255, 265, 276, 300, 305, 308, 322, 352, 377, 379, 396, 409, 420, 442, 453, 473, 490, 514, 539, 571, 595, 608, 625, 639, 654, 658, 702, 709, 727, 764, 775, 797, 811, 832, 853, 875, 884, 886, 903, 950, 959, 968, 993, 1022, 1032, 1046, 1056, 1073, 1078, 1091, 1104, 1116, 1121, 1130, 1133, 1138, 1148, 1156, 1162, 1176, 1183, 1188, 1204, 1206, 1218, 1222, 1235, 1266, 1281, 1296, 1298, 1303, 1324, 1342, 1345, 1349, 1352, 1362, 1365, 1377, 1379, 1388, 1393, 1404, 1407, 1411, 1414, 1427, 1434, 1435, 1446, 1475, 1479, 1482, 1491, 1494, 1498, 1500, 1503, 1509, 1574, 1629, 1658, 1671, 2950, 2981, 2989, 2992, 3013, 3021, 3021, 3024, 3038, 3047, 3056, 3065, 3066, 3067, 3072, 3074, 3085, 3100, 3112, 3253, 3264, 3491, 3540, 3580, 3584, 3632, 3704
Zero-point energy: 277.0 kcal/mol
Entropy at 298.15 K (vibrations below 60 cm^-1 counted as 60): 661.8 J/(mol K)
Rotational constants (GHz): 0.359, 0.151, 0.146

Nc1c[nH]cc1CC[C@@H]1[C@@H](N)[C@H]2CCNCCC[C@@H]2[C@@]1(F)C(F)F, C17H27F3N4:

Harmonic vibrations (cm^-1): 15, 30, 44, 59, 67, 78, 92, 108, 143, 169, 190, 195, 203, 216, 239, 242, 250, 260, 271, 288, 298, 307, 315, 326, 338, 370, 392, 400, 417, 434, 456, 490, 491, 521, 540, 574, 609, 627, 651, 658, 681, 704, 712, 736, 756, 780, 793, 819, 841, 847, 857, 882, 887, 900, 905, 918, 933, 968, 991, 1000, 1022, 1037, 1050, 1053, 1075, 1079, 1092, 1099, 1108, 1112, 1138, 1148, 1153, 1165, 1169, 1170, 1182, 1185, 1201, 1212, 1228, 1229, 1248, 1260, 1268, 1284, 1297, 1306, 1313, 1332, 1335, 1345, 1348, 1362, 1369, 1373, 1381, 1384, 1394, 1400, 1406, 1408, 1418, 1421, 1433, 1445, 1446, 1481, 1488, 1490, 1492, 1497, 1501, 1501, 1509, 1512, 1573, 1628, 1660, 1662, 2942, 2992, 3003, 3025, 3031, 3039, 3043, 3046, 3048, 3052, 3054, 3060, 3070, 3077, 3081, 3091, 3097, 3099, 3102, 3256, 3263, 3482, 3514, 3560, 3570, 3608, 3702
Zero-point energy: 277.4 kcal/mol
Entropy at 298.15 K (vibrations below 60 cm^-1 counted as 60): 658.4 J/(mol K)
Rotational constants (GHz): 0.342, 0.185, 0.153

Nc1c[nH]nc1CC[C@@]12CCS[C@@H]1CNCOC2, C12H20N4OS:

Harmonic vibrations (cm^-1): 34, 48, 86, 107, 134, 148, 153, 194, 227, 250, 266, 273, 292, 309, 318, 334, 355, 415, 423, 445, 455, 468, 504, 568, 616, 643, 644, 656, 710, 714, 718, 736, 763, 776, 777, 836, 874, 896, 904, 918, 938, 951, 962, 988, 998, 1013, 1040, 1052, 1069, 1085, 1107, 1123, 1144, 1156, 1162, 1200, 1206, 1213, 1233, 1239, 1246, 1264, 1286, 1288, 1309, 1329, 1342, 1348, 1354, 1361, 1376, 1386, 1398, 1415, 1425, 1427, 1478, 1488, 1491, 1494, 1494, 1505, 1512, 1518, 1528, 1543, 1624, 1668, 3025, 3029, 3032, 3032, 3035, 3040, 3047, 3067, 3083, 3086, 3089, 3091, 3103, 3111, 3126, 3261, 3489, 3536, 3598, 3695
Zero-point energy: 206.3 kcal/mol
Entropy at 298.15 K (vibrations below 60 cm^-1 counted as 60): 530.9 J/(mol K)
Rotational constants (GHz): 0.676, 0.290, 0.244

Nc1c[nH]nc1CC[C@@]12CCS[C@H]1CNCOC2, C12H20N4OS:

Harmonic vibrations (cm^-1): 30, 51, 57, 92, 117, 130, 152, 192, 234, 252, 261, 265, 279, 310, 334, 349, 375, 393, 417, 437, 444, 460, 496, 529, 580, 608, 647, 652, 659, 707, 714, 737, 749, 758, 778, 831, 848, 855, 897, 927, 941, 948, 962, 996, 1002, 1015, 1053, 1064, 1067, 1088, 1106, 1114, 1117, 1141, 1183, 1195, 1210, 1226, 1231, 1241, 1254, 1260, 1296, 1298, 1309, 1318, 1335, 1344, 1358, 1361, 1389, 1398, 1404, 1406, 1420, 1434, 1478, 1488, 1494, 1494, 1500, 1508, 1512, 1524, 1526, 1551, 1638, 1685, 2989, 3026, 3031, 3034, 3038, 3045, 3051, 3067, 3087, 3091, 3092, 3096, 3107, 3123, 3127, 3263, 3504, 3583, 3625, 3704
Zero-point energy: 206.1 kcal/mol
Entropy at 298.15 K (vibrations below 60 cm^-1 counted as 60): 540.3 J/(mol K)
Rotational constants (GHz): 0.592, 0.266, 0.221